Computed enthalpies of homolysis (gas phase, 298.15 K, some bonds left out, ±0.02 eV):

C#CCNC(C(=O)O)C(C)C

{"bond": "C-H", "radicals_formed": "[C]#CCNC(C(=O)O)C(C)C + hydrogen atom, [H]", "enthalpy_of_homolysis_ev": 5.754}
{"bond": "C-C", "radicals_formed": "[C]#C + [CH2]NC(C(=O)O)C(C)C", "enthalpy_of_homolysis_ev": 5.070}
{"bond": "C-O", "radicals_formed": "C#CCNC([C]=O)C(C)C + hydroxyl radical, [OH]", "enthalpy_of_homolysis_ev": 4.739}
{"bond": "C-H", "radicals_formed": "C#CCNC(C(=O)O)C([CH2])C + hydrogen atom, [H]", "enthalpy_of_homolysis_ev": 4.373}
{"bond": "N-H", "radicals_formed": "C#CC[N]C(C(=O)O)C(C)C + hydrogen atom, [H]", "enthalpy_of_homolysis_ev": 4.229}
{"bond": "C-H", "radicals_formed": "C#CCNC([C](C)C)C(=O)O + hydrogen atom, [H]", "enthalpy_of_homolysis_ev": 4.174}
{"bond": "C-C", "radicals_formed": "C#CCNC([CH]C)C(=O)O + methyl radical, [CH3]", "enthalpy_of_homolysis_ev": 3.866}
{"bond": "C-C", "radicals_formed": "C#CCN[CH]C(C)C + O=[C]O", "enthalpy_of_homolysis_ev": 3.726}
{"bond": "C-H", "radicals_formed": "C#C[CH]NC(C(=O)O)C(C)C + hydrogen atom, [H]", "enthalpy_of_homolysis_ev": 3.588}
{"bond": "C-H", "radicals_formed": "C#CCN[C](C(=O)O)C(C)C + hydrogen atom, [H]", "enthalpy_of_homolysis_ev": 3.581}
{"bond": "C-N", "radicals_formed": "C#CC[NH] + CC(C)[CH]C(=O)O", "enthalpy_of_homolysis_ev": 3.383}
{"bond": "C-N", "radicals_formed": "C#C[CH2] + CC(C)C([NH])C(=O)O", "enthalpy_of_homolysis_ev": 3.085}
{"bond": "C-C", "radicals_formed": "C#CCN[CH]C(=O)O + isopropyl radical, C[CH]C", "enthalpy_of_homolysis_ev": 3.010}

CS(=O)C(N)(O)Cc1ccc(F)cc1

{"bond": "C-F", "radicals_formed": "CS(=O)C(N)(O)Cc1cc[c]cc1 + fluorine atom, [F]", "enthalpy_of_homolysis_ev": 5.488}
{"bond": "C-H", "radicals_formed": "CS(=O)C(N)(O)Cc1c[c]c(F)cc1 + hydrogen atom, [H]", "enthalpy_of_homolysis_ev": 4.997}
{"bond": "C-H", "radicals_formed": "CS(=O)C(N)(O)Cc1[c]cc(F)cc1 + hydrogen atom, [H]", "enthalpy_of_homolysis_ev": 4.892}
{"bond": "C-C", "radicals_formed": "[CH2]C(N)(O)S(C)=O + Fc1cc[c]cc1", "enthalpy_of_homolysis_ev": 4.479}
{"bond": "C-H", "radicals_formed": "[CH2]S(=O)C(N)(O)Cc1ccc(F)cc1 + hydrogen atom, [H]", "enthalpy_of_homolysis_ev": 4.381}
{"bond": "C-O", "radicals_formed": "CS(=O)[C](N)Cc1ccc(F)cc1 + hydroxyl radical, [OH]", "enthalpy_of_homolysis_ev": 4.071}
{"bond": "C-H", "radicals_formed": "CS(=O)C(N)(O)[CH]c1ccc(F)cc1 + hydrogen atom, [H]", "enthalpy_of_homolysis_ev": 3.981}
{"bond": "C-N", "radicals_formed": "CS(=O)[C](O)Cc1ccc(F)cc1 + amino radical, [NH2]", "enthalpy_of_homolysis_ev": 3.756}
{"bond": "C-C", "radicals_formed": "CS(=O)[C](N)O + [CH2]c1ccc(F)cc1", "enthalpy_of_homolysis_ev": 3.218}
{"bond": "C-S", "radicals_formed": "methyl radical, [CH3] + NC(O)(Cc1ccc(F)cc1)[S]=O", "enthalpy_of_homolysis_ev": 2.451}
{"bond": "C-S", "radicals_formed": "C[S]=O + N[C](O)Cc1ccc(F)cc1", "enthalpy_of_homolysis_ev": 2.294}

O=C(O)C1(CO)CCCNCC1

{"bond": "C-O", "radicals_formed": "O=[C]C1(CO)CCCNCC1 + hydroxyl radical, [OH]", "enthalpy_of_homolysis_ev": 4.866}
{"bond": "O-H", "radicals_formed": "[O]CC1(C(=O)O)CCCNCC1 + hydrogen atom, [H]", "enthalpy_of_homolysis_ev": 4.681}
{"bond": "O-H", "radicals_formed": "[O]C(=O)C1(CO)CCCNCC1 + hydrogen atom, [H]", "enthalpy_of_homolysis_ev": 4.619}
{"bond": "C-H", "radicals_formed": "O=C(O)C1(CO)C[CH]CNCC1 + hydrogen atom, [H]", "enthalpy_of_homolysis_ev": 4.298}
{"bond": "C-O", "radicals_formed": "[CH2]C1(C(=O)O)CCCNCC1 + hydroxyl radical, [OH]", "enthalpy_of_homolysis_ev": 4.273}
{"bond": "C-H", "radicals_formed": "O=C(O)C1(CO)[CH]CCNCC1 + hydrogen atom, [H]", "enthalpy_of_homolysis_ev": 4.237}
{"bond": "C-H", "radicals_formed": "O=C(O)C1(CO)CC[CH]NCC1 + hydrogen atom, [H]", "enthalpy_of_homolysis_ev": 4.214}
{"bond": "C-H", "radicals_formed": "O=C(O)C1([CH]O)CCCNCC1 + hydrogen atom, [H]", "enthalpy_of_homolysis_ev": 4.193}
{"bond": "N-H", "radicals_formed": "O=C(O)C1(CO)CCC[N]CC1 + hydrogen atom, [H]", "enthalpy_of_homolysis_ev": 4.181}
{"bond": "C-H", "radicals_formed": "O=C(O)C1(CO)[CH]CNCCC1 + hydrogen atom, [H]", "enthalpy_of_homolysis_ev": 4.178}
{"bond": "C-H", "radicals_formed": "O=C(O)C1(CO)C[CH]NCCC1 + hydrogen atom, [H]", "enthalpy_of_homolysis_ev": 4.020}
{"bond": "C-C", "radicals_formed": "O=[C]O + OC[C]1CCCNCC1", "enthalpy_of_homolysis_ev": 3.899}
{"bond": "C-C", "radicals_formed": "O=C(O)[C]1CCCNCC1 + [CH2]O", "enthalpy_of_homolysis_ev": 3.462}